Computed bond strengths (gas phase, 298.15 K, ±1.9 kJ/mol)

Nc1nc(CO)ns1

bond: radicals formed, bond dissociation enthalpy (kJ/mol)
C-N: [NH2] + OCc1n[c]sn1, 458.0
C-C: Nc1n[c]ns1 + [CH2]O, 430.0
C-O: [CH2]c1nsc(N)n1 + [OH], 352.7
N-H: [NH]c1nc(CO)ns1 + [H], 394.5
C-H: Nc1nc([CH]O)ns1 + [H], 343.0
O-H: Nc1nc(C[O])ns1 + [H], 452.6

NCCC#CC[N+](=O)[O-]

C-N: [NH2] + [CH2]CC#CC[N+](=O)[O-], 370.8
C-C: [CH2]N + [CH2]C#CC[N+](=O)[O-], 309.6
C-C: [CH2]CN + [C]#CC[N+](=O)[O-], 541.0
C-C: [C]#CCCN + [CH2][N+](=O)[O-], 508.7
N-H: [NH]CCC#CC[N+](=O)[O-] + [H], 424.9
C-H: N[CH]CC#CC[N+](=O)[O-] + [H], 385.2
C-H: NC[CH]C#CC[N+](=O)[O-] + [H], 379.8
C-H: NCCC#C[CH][N+](=O)[O-] + [H], 361.7
C-N: [CH2]C#CCCN + O=[N+][O-], 196.3

CS(=O)CC1CO1

C-S: [CH3] + O=[S]CC1CO1, 231.4
C-S: C[S]=O + [CH2]C1CO1, 216.9
C-C: [CH2]S(C)=O + [CH]1CO1, 402.0
C-H: [CH2]S(=O)CC1CO1 + [H], 426.2
C-H: CS(=O)[CH]C1CO1 + [H], 409.4
C-H: CS(=O)C[C]1CO1 + [H], 423.5
C-H: CS(=O)CC1[CH]O1 + [H], 434.4